**Conformers (computed, isolated molecules, atoms numbered as in the SMILES, hydrogens last, from a machine-learned potential, ±0.1 kcal/mol)**

C#CCC/N=C\O:

conformer: shape | ΔE (kcal/mol)
- 1: C2-C3-C4-N5 -74°; C3-C4-N5-C6 94°; N5-C6-O7-H14 -21° | 0.00
- 2: C2-C3-C4-N5 -180°; C3-C4-N5-C6 180°; N5-C6-O7-H14 0° | 0.34
- 3: C2-C3-C4-N5 -180°; C3-C4-N5-C6 179°; N5-C6-O7-H14 -179° | 0.98
- 4: C2-C3-C4-N5 178°; C3-C4-N5-C6 91°; N5-C6-O7-H14 1° | 1.41
- 5: C2-C3-C4-N5 177°; C3-C4-N5-C6 88°; N5-C6-O7-H14 178° | 1.50

14
C#CCC/N=C\O conformer 1, 0.00 kcal/mol
C -0.5709 -0.0297 2.3174
C -0.9654 -0.1837 1.1878
C -1.3781 -0.3986 -0.1978
C -0.1814 -0.5402 -1.1422
N 0.4764 0.7320 -1.3895
C 1.4657 1.0786 -0.6812
O 2.0292 0.4561 0.3795
H -0.2431 0.1248 3.3156
H -1.9865 -1.3021 -0.2494
H -1.9944 0.4363 -0.5308
H -0.5508 -0.8965 -2.1021
H 0.5014 -1.3039 -0.7532
H 2.0013 1.9888 -0.9197
H 1.3967 -0.1618 0.7657

14
C#CCC/N=C\O conformer 2, 0.34 kcal/mol
C 0.5655 0.0352 3.2606
C -0.0530 -0.1974 2.2527
C -0.7662 -0.4581 1.0052
C 0.0226 0.0211 -0.2086
N -0.7368 -0.2651 -1.4148
C -0.2338 0.0754 -2.5218
O 0.9507 0.6901 -2.7533
H 1.0975 0.2344 4.1572
H -0.9618 -1.5248 0.9005
H -1.7335 0.0435 1.0160
H 0.2118 1.0955 -0.1041
H 0.9938 -0.4860 -0.2228
H -0.7554 -0.1147 -3.4499
H 1.3984 0.8509 -1.9168

14
C#CCC/N=C\O conformer 3, 0.98 kcal/mol
C -3.0821 -0.1325 1.4849
C -1.8925 -0.3053 1.3940
C -0.4526 -0.5007 1.2452
C 0.0604 0.0410 -0.0838
N 1.4958 -0.1935 -0.1667
C 2.0807 0.1815 -1.2144
O 1.4458 0.7888 -2.2548
H -4.1288 0.0160 1.5775
H 0.0747 -0.0045 2.0599
H -0.2146 -1.5622 1.3138
H -0.4577 -0.4478 -0.9114
H -0.1590 1.1078 -0.1606
H 3.1482 0.0322 -1.3359
H 2.0816 0.9791 -2.9476

14
C#CCC/N=C\O conformer 4, 1.41 kcal/mol
C 1.3389 0.6235 2.8403
C 0.7249 0.7507 1.8112
C -0.0250 0.8561 0.5630
C -0.6012 -0.4956 0.1309
N -1.3690 -0.3374 -1.0910
C -0.7910 -0.4953 -2.2034
O 0.4986 -0.8248 -2.4610
H 1.8781 0.5283 3.7495
H -0.8460 1.5632 0.6777
H 0.6232 1.2481 -0.2228
H 0.2089 -1.2330 0.0600
H -1.2718 -0.8592 0.9062
H -1.3379 -0.3663 -3.1280
H 0.9693 -0.9582 -1.6326

C=C[C@@H](N)C(=O)OCC(C)(C)C:

- 1: C1-C2-C3-N4 4°; C2-C3-N4-H17 -174°; C2-C3-C5-O6 -114°; C3-C5-O7-C8 -177°; C5-O7-C8-C9 102° | 0.00
- 2: C1-C2-C3-N4 4°; C2-C3-N4-H17 69°; C2-C3-C5-O6 -116°; C3-C5-O7-C8 -179°; C5-O7-C8-C9 -108° | 0.41
- 3: C1-C2-C3-N4 121°; C2-C3-N4-H17 80°; C2-C3-C5-O6 -91°; C3-C5-O7-C8 -176°; C5-O7-C8-C9 176° | 0.49
- 4: C1-C2-C3-N4 -7°; C2-C3-N4-H17 153°; C2-C3-C5-O6 -136°; C3-C5-O7-C8 -178°; C5-O7-C8-C9 102° | 0.87
- 5: C1-C2-C3-N4 -8°; C2-C3-N4-H17 78°; C2-C3-C5-O6 -100°; C3-C5-O7-C8 -177°; C5-O7-C8-C9 -104° | 1.12

C[C@@]1(NC(=O)C2CCCC2)CCCc2nc[nH]c2C1:

- 1: C1-C2-N3-C4 -76°; C2-N3-C4-O5 5°; N3-C4-C6-C7 -145° | 0.00
- 2: C1-C2-N3-C4 -63°; C2-N3-C4-O5 3°; N3-C4-C6-C7 -147° | 2.41
- 3: C1-C2-N3-C4 -61°; C2-N3-C4-O5 -2°; N3-C4-C6-C7 129° | 2.43
- 4: C1-C2-N3-C4 62°; C2-N3-C4-O5 -8°; N3-C4-C6-C7 -152° | 2.43
- 5: C1-C2-N3-C4 67°; C2-N3-C4-O5 -12°; N3-C4-C6-C7 51° | 3.63

NC(=O)CSSCc1ccc(F)cc1:

- 1: H15-N1-C2-O3 -10°; N1-C2-C4-S5 -45°; C2-C4-S5-S6 -52°; C4-S5-S6-C7 -87°; S5-S6-C7-C8 57° | 0.00
- 2: H15-N1-C2-O3 164°; N1-C2-C4-S5 75°; C2-C4-S5-S6 -78°; C4-S5-S6-C7 -89°; S5-S6-C7-C8 59° | 0.78
- 3: H15-N1-C2-O3 161°; N1-C2-C4-S5 96°; C2-C4-S5-S6 -75°; C4-S5-S6-C7 109°; S5-S6-C7-C8 -77° | 1.34
- 4: H15-N1-C2-O3 -5°; N1-C2-C4-S5 -112°; C2-C4-S5-S6 62°; C4-S5-S6-C7 -89°; S5-S6-C7-C8 -56° | 1.34

CC(C)[C@@H]1CC[C@@H](C(F)F)C1:

- 1: C1-C2-C4-C5 -57°; C6-C7-C8-F9 -178° | 0.00
- 2: C1-C2-C4-C5 176°; C6-C7-C8-F9 -58° | 0.02
- 3: C1-C2-C4-C5 60°; C6-C7-C8-F9 -62° | 1.28
- 4: C1-C2-C4-C5 59°; C6-C7-C8-F9 -179° | 1.34
- 5: C1-C2-C4-C5 -173°; C6-C7-C8-F9 177° | 2.07

NN[C@@H]1COc2nn(C/C=N/O)nc2C1:

- 1: H16-N1-N2-C3 92°; N1-N2-C3-C4 -50°; N7-N8-C9-C10 78°; N8-C9-C10-N11 126°; C10-N11-O12-H25 179° | 0.00
- 2: H16-N1-N2-C3 31°; N1-N2-C3-C4 -174°; N7-N8-C9-C10 81°; N8-C9-C10-N11 125°; C10-N11-O12-H25 179° | 1.53
- 3: H16-N1-N2-C3 89°; N1-N2-C3-C4 -166°; N7-N8-C9-C10 78°; N8-C9-C10-N11 124°; C10-N11-O12-H25 178° | 1.85
- 4: H16-N1-N2-C3 -155°; N1-N2-C3-C4 -178°; N7-N8-C9-C10 78°; N8-C9-C10-N11 124°; C10-N11-O12-H25 179° | 1.88
- 5: H16-N1-N2-C3 90°; N1-N2-C3-C4 -166°; N7-N8-C9-C10 -73°; N8-C9-C10-N11 -125°; C10-N11-O12-H25 -179° | 1.92